Bonds broken and formed, computed (isolated molecules, 298.15 K, bond dissociation enthalpies in kcal/mol, ±0.6 kcal/mol)

COC(=O)c1cccc(NC(=O)CSC)c1 + ClCl -> COC(=O)c1cc(Cl)cc(NC(=O)CSC)c1 + Cl: ΔH -28.8 kcal/mol
  broken: C-H in COC(=O)c1cccc(NC(=O)CSC)c1 112.9, Cl-Cl in ClCl 57.8
  formed: C-Cl in COC(=O)c1cc(Cl)cc(NC(=O)CSC)c1 96.5, H-Cl in Cl 103.0

COCC(=O)Nc1cccc(Br)c1 + Br -> COCC(=O)Br + Nc1cccc(Br)c1: ΔH 13.0 kcal/mol
  broken: C-N in COCC(=O)Nc1cccc(Br)c1 86.9, Br-H in Br 87.2
  formed: C-Br in COCC(=O)Br 69.3, N-H in Nc1cccc(Br)c1 91.8